## Calculated vibrations of C[Si](C)(C)[C@@H]1CCC=C[C@H]1O, C9H18OSi (gas phase, harmonic)

Vibrational wavenumbers, cm⁻¹: 28, 82, 116, 130, 163, 174, 178, 188, 195, 212, 223, 243, 290, 310, 327, 380, 458, 464, 559, 620, 676, 680, 690, 699, 704, 758, 762, 800, 855, 860, 874, 878, 909, 951, 993, 998, 1038, 1079, 1095, 1110, 1171, 1174, 1212, 1267, 1282, 1283, 1287, 1292, 1299, 1369, 1373, 1383, 1409, 1429, 1458, 1462, 1465, 1470, 1473, 1482, 1482, 1498, 1699, 2962, 3013, 3018, 3024, 3025, 3027, 3037, 3060, 3084, 3103, 3105, 3106, 3111, 3113, 3126, 3152, 3173, 3814
Zero-point energy: 158.0 kcal/mol
Entropy at 298.15 K (vibrations below 60 cm^-1 counted as 60): 484.0 J/(mol K)
Rotational constants (GHz): 1.416, 0.693, 0.560